Geometry and vibrations (computed, gas phase, Å, at the energy minimum):

CN(C)/C(=C\Cl)C1CC1, C7H12ClN

21
CN(C)/C(=C\Cl)C1CC1
H -1.440 -0.844 1.829
C -0.925 0.054 -1.850
H -1.567 0.788 2.473
C -0.600 2.080 0.436
C 1.477 -1.628 -1.132
Cl -2.052 1.241 -2.392
H 1.608 -1.075 -2.049
C 1.781 -0.911 0.155
H 2.089 0.122 0.079
C -0.576 -0.118 -0.568
H -0.715 2.497 -0.559
H -0.519 -0.555 -2.639
H 1.718 -2.678 -1.194
C 0.356 -1.228 -0.218
H -0.092 -2.040 0.341
H 2.231 -1.468 0.962
H 0.454 2.157 0.736
N -1.072 0.702 0.467
H -1.196 2.673 1.128
C -0.993 0.147 1.805
H 0.033 0.081 2.188

Harmonic vibrations (cm^-1): 60, 79, 136, 171, 186, 210, 253, 278, 309, 331, 392, 478, 530, 664, 727, 769, 792, 840, 850, 909, 960, 1000, 1054, 1076, 1085, 1090, 1121, 1136, 1168, 1179, 1204, 1235, 1262, 1277, 1356, 1421, 1446, 1472, 1476, 1496, 1505, 1508, 1514, 1524, 1667, 2968, 2981, 3083, 3087, 3131, 3143, 3152, 3156, 3157, 3232, 3246, 3249
Zero-point energy: 4.884 eV
Entropy at 298.15 K (vibrations below 60 cm^-1 counted as 60): 415.7 J/(mol K)
Rotational constants (GHz): 1.787, 1.043, 0.753

C=C/C=C(/Oc1ccccc1)C(=O)C=O, C12H10O3

25
C=C/C=C(/Oc1ccccc1)C(=O)C=O
H -1.908 2.413 -2.038
C 2.470 -0.131 1.733
H 1.786 -0.460 -2.508
C 0.027 0.494 -1.572
O 0.277 -1.796 -2.268
C -2.552 2.109 -1.227
H 3.111 0.707 1.967
H 0.901 1.115 0.940
C 0.780 -0.712 -2.134
C -2.131 1.003 -0.393
C 2.876 -1.424 2.030
C 0.801 -2.279 1.140
C 1.229 0.105 1.144
C -1.007 0.276 -0.529
H 3.838 -1.600 2.487
H 2.345 -3.505 1.961
C 0.409 -0.977 0.846
H 0.140 -3.094 0.884
C 2.034 -2.495 1.736
O 0.278 1.570 -2.074
H -4.352 2.475 -0.180
H -4.014 3.581 -1.622
H -2.802 0.696 0.402
O -0.834 -0.826 0.272
C -3.703 2.757 -0.998

Harmonic vibrations (cm^-1): 35, 42, 53, 81, 97, 131, 160, 178, 218, 228, 306, 326, 358, 420, 444, 468, 479, 509, 586, 617, 662, 690, 695, 711, 765, 776, 836, 845, 914, 922, 940, 976, 983, 987, 1002, 1017, 1028, 1043, 1099, 1154, 1172, 1187, 1197, 1233, 1269, 1321, 1324, 1351, 1362, 1378, 1460, 1492, 1527, 1626, 1638, 1650, 1675, 1732, 1772, 2974, 3150, 3164, 3186, 3193, 3201, 3211, 3212, 3217, 3249
Zero-point energy: 5.139 eV
Entropy at 298.15 K (vibrations below 60 cm^-1 counted as 60): 495.5 J/(mol K)
Rotational constants (GHz): 1.120, 0.382, 0.352

CC(=O)c1ncc(S[C@@H](C)c2cccnn2)s1, C11H11N3OS2

28
CC(=O)c1ncc(S[C@@H](C)c2cccnn2)s1
C -0.293 1.309 -3.144
C 0.947 2.510 0.197
C 0.395 0.094 -3.133
C -0.764 0.676 1.355
S -1.697 -0.239 0.237
S -0.578 2.406 1.231
H -0.211 -4.280 1.280
C -0.114 2.138 -2.066
N -0.504 -1.486 2.143
H 0.294 -0.619 -3.939
N 1.213 -0.278 -2.157
H 2.149 1.117 1.318
H -0.621 3.089 -1.977
C -0.217 -0.165 2.294
H 2.288 2.808 1.843
O -2.511 -3.045 -0.323
C -1.768 -2.987 0.635
C 0.749 1.698 -1.054
H -1.484 -4.061 2.459
C -1.273 -1.664 1.097
C 2.193 2.150 0.982
H 3.075 2.250 0.351
H -1.788 -5.073 1.012
H 0.403 0.165 3.113
H -0.939 1.570 -3.970
H 0.956 3.569 -0.069
N 1.391 0.536 -1.111
C -1.291 -4.188 1.395

Harmonic vibrations (cm^-1): 20, 40, 45, 60, 84, 91, 111, 133, 153, 213, 234, 258, 263, 294, 305, 354, 368, 426, 453, 500, 507, 520, 588, 616, 632, 644, 651, 663, 691, 764, 768, 813, 829, 897, 948, 959, 994, 1010, 1027, 1044, 1051, 1059, 1076, 1085, 1098, 1115, 1174, 1189, 1216, 1232, 1260, 1300, 1310, 1351, 1400, 1414, 1429, 1431, 1468, 1469, 1474, 1489, 1500, 1518, 1598, 1629, 1747, 3050, 3057, 3057, 3128, 3131, 3149, 3172, 3191, 3197, 3215, 3228
Zero-point energy: 5.618 eV
Entropy at 298.15 K (vibrations below 60 cm^-1 counted as 60): 547.2 J/(mol K)
Rotational constants (GHz): 0.588, 0.328, 0.259

CS(=O)(=O)[C@@H](CO)Cc1ccncc1, C9H13NO3S

27
CS(=O)(=O)[C@@H](CO)Cc1ccncc1
O 2.577 1.714 -0.900
H -1.195 -1.241 3.842
C -2.168 -0.354 0.289
C -0.013 -1.229 -0.680
C -1.456 -0.995 2.820
O 1.655 0.820 -3.359
C -0.933 -0.970 0.480
C 1.419 -0.298 -2.545
C 0.700 1.912 0.861
H -0.008 1.319 1.432
H 2.224 1.411 -2.852
O 2.303 -0.142 0.721
N -2.634 -0.392 2.646
C -0.580 -1.302 1.784
H 1.394 2.425 1.523
H 0.788 -1.903 -0.378
C 0.606 0.034 -1.284
H -0.158 0.767 -1.553
H 2.349 -0.799 -2.257
H 0.834 -1.000 -3.137
H -3.933 0.393 1.259
S 1.713 0.856 -0.126
H 0.200 2.625 0.212
H -2.506 -0.082 -0.703
H 0.373 -1.766 1.992
H -0.576 -1.716 -1.479
C -2.972 -0.088 1.390

Harmonic vibrations (cm^-1): 45, 56, 67, 77, 163, 191, 198, 208, 226, 262, 307, 339, 351, 378, 385, 458, 501, 527, 553, 568, 603, 653, 678, 757, 780, 819, 847, 889, 906, 966, 974, 983, 1006, 1008, 1009, 1061, 1075, 1092, 1102, 1111, 1160, 1181, 1212, 1239, 1249, 1265, 1272, 1328, 1353, 1355, 1362, 1385, 1403, 1447, 1454, 1459, 1461, 1483, 1512, 1532, 1610, 1647, 3017, 3046, 3062, 3068, 3097, 3110, 3166, 3168, 3175, 3183, 3185, 3204, 3770
Zero-point energy: 5.939 eV
Entropy at 298.15 K (vibrations below 60 cm^-1 counted as 60): 485.6 J/(mol K)
Rotational constants (GHz): 1.209, 0.404, 0.363

C#CC/C(=N/CF)OC, C6H8FNO

17
C#CC/C(=N/CF)OC
C -0.680 -1.760 -1.033
F 0.903 3.560 -1.340
N -0.066 1.549 -0.896
H 0.227 -1.717 1.300
C -0.216 0.514 -0.185
C 0.945 2.476 -0.494
C -0.187 -2.786 -1.427
H 0.244 -3.687 -1.787
C 0.249 -0.754 1.803
H -0.705 -0.562 2.292
H -1.925 -0.703 0.284
O 0.573 0.300 0.897
C -1.263 -0.505 -0.560
H -1.854 -0.052 -1.351
H 1.940 2.036 -0.569
H 0.777 2.841 0.520
H 1.038 -0.749 2.546

Harmonic vibrations (cm^-1): 47, 84, 110, 124, 162, 197, 251, 298, 342, 387, 420, 499, 602, 654, 664, 743, 826, 946, 961, 1077, 1092, 1098, 1142, 1181, 1188, 1234, 1281, 1305, 1350, 1429, 1469, 1488, 1508, 1514, 1520, 1754, 2181, 3041, 3048, 3063, 3096, 3132, 3133, 3169, 3462
Zero-point energy: 3.612 eV
Entropy at 298.15 K (vibrations below 60 cm^-1 counted as 60): 412.4 J/(mol K)
Rotational constants (GHz): 2.762, 0.892, 0.745

C#CC/C(=N\CF)OC, C6H8FNO

17
C#CC/C(=N\CF)OC
H 1.431 1.480 -3.011
H -0.065 1.885 -2.120
O 1.015 0.226 -1.499
F 0.090 0.073 2.476
H -2.807 -2.827 0.725
C -0.746 -1.950 0.385
C -0.610 0.924 1.623
H 1.169 -1.443 1.062
C -1.844 -2.410 0.564
H 1.087 -1.927 -0.636
C 0.483 0.074 -0.275
C 0.965 1.549 -2.035
H -0.623 1.895 2.110
N -0.012 1.065 0.338
H 1.508 2.238 -1.392
H -1.621 0.525 1.533
C 0.578 -1.376 0.152

Harmonic vibrations (cm^-1): 53, 70, 116, 185, 191, 210, 246, 291, 327, 370, 428, 537, 645, 659, 664, 728, 844, 928, 966, 1014, 1063, 1115, 1139, 1186, 1219, 1233, 1287, 1307, 1379, 1428, 1469, 1481, 1492, 1508, 1523, 1741, 2182, 3062, 3064, 3087, 3131, 3139, 3143, 3175, 3464
Zero-point energy: 3.626 eV
Entropy at 298.15 K (vibrations below 60 cm^-1 counted as 60): 407.4 J/(mol K)
Rotational constants (GHz): 2.163, 1.277, 0.938